Conformers (computed, gas phase, atoms numbered as in the SMILES, hydrogens last, from a machine-learned potential, ±0.1 kcal/mol):

**CNC(=O)[C@@]1(F)[C@H](F)O[C@H]1Br**

conformer,shape,energy above the lowest (kcal/mol)
1,C1-N2-C3-O4 0°; N2-C3-C5-F6 22°,0.00
2,C1-N2-C3-O4 -1°; N2-C3-C5-F6 21°,0.04
3,C1-N2-C3-O4 10°; N2-C3-C5-F6 -169°,3.69
4,C1-N2-C3-O4 -173°; N2-C3-C5-F6 42°,4.22

**CNC(=O)[C@]1(F)[C@H](Br)O[C@@H]1F**

conformer,shape,energy above the lowest (kcal/mol)
1,C1-N2-C3-O4 5°; N2-C3-C5-F6 -139°,0.00
2,C1-N2-C3-O4 0°; N2-C3-C5-F6 3°,0.37
3,C1-N2-C3-O4 -177°; N2-C3-C5-F6 65°,5.59
4,C1-N2-C3-O4 175°; N2-C3-C5-F6 61°,5.86
5,C1-N2-C3-O4 -174°; N2-C3-C5-F6 -78°,6.49

**N[C@@H](c1ncns1)[C@H](O)[C@@H]1C[C@@H](CCO)CCS1**

conformer,shape,energy above the lowest (kcal/mol)
1,H19-N1-C2-C3 179°; N1-C2-C3-N4 -175°; N1-C2-C8-O9 173°; C2-C8-O9-H24 44°; C2-C8-C10-C11 -179°; C8 on C10 axial; C13 on C12 equatorial; hydrogen bond O9-H···N4 2.03 Å,0.00
2,H19-N1-C2-C3 67°; N1-C2-C3-N4 -170°; N1-C2-C8-O9 44°; C2-C8-O9-H24 -27°; C2-C8-C10-C11 -169°; C8 on C10 axial; C13 on C12 equatorial; hydrogen bond O9-H···N1 2.02 Å,0.35
3,H19-N1-C2-C3 71°; N1-C2-C3-N4 21°; N1-C2-C8-O9 45°; C2-C8-O9-H24 -30°; C2-C8-C10-C11 -168°; C8 on C10 axial; C13 on C12 equatorial; hydrogen bond O9-H···N1 2.01 Å,1.23
4,H19-N1-C2-C3 -79°; N1-C2-C3-N4 87°; N1-C2-C8-O9 -53°; C2-C8-O9-H24 -61°; C2-C8-C10-C11 -45°; C8 on C10 axial; C13 on C12 equatorial; hydrogen bond O9-H···N4 2.08 Å,2.92
5,H19-N1-C2-C3 -78°; N1-C2-C3-N4 169°; N1-C2-C8-O9 57°; C2-C8-O9-H24 -91°; C2-C8-C10-C11 -167°,4.43

**C=CC1CCCCCCC1**

conformer,shape,energy above the lowest (kcal/mol)
1,C1-C2-C3-C4 128°,0.00
2,C1-C2-C3-C4 -114°,0.00
3,C1-C2-C3-C4 -5°,0.37
4,C1-C2-C3-C4 8°,0.86
5,C1-C2-C3-C4 -119°,1.58

**CN(C)[C@H]1C=C[C@@H](C2CCC2)C=C1**

conformer,shape,energy above the lowest (kcal/mol)
1,C1-N2-C4-C5 165°; C6-C7-C8-C9 -170°,0.00
2,C1-N2-C4-C5 -56°; C6-C7-C8-C9 53°,0.59
3,C1-N2-C4-C5 -57°; C6-C7-C8-C9 -179°,0.76
4,C1-N2-C4-C5 165°; C6-C7-C8-C9 -68°,1.31
5,C1-N2-C4-C5 166°; C6-C7-C8-C9 53°,1.41

**O=C(Cc1cccs1)OP(=O)(O)O**

conformer,shape,energy above the lowest (kcal/mol)
1,O1-C2-C3-C4 8°; C2-C3-C4-C5 -96°; O1-C2-O9-P10 9°; C2-O9-P10-O11 -167°; O9-P10-O12-H19 107°; hydrogen bond O13-H···O1 1.88 Å,0.00
2,O1-C2-C3-C4 103°; C2-C3-C4-C5 93°; O1-C2-O9-P10 4°; C2-O9-P10-O11 -166°; O9-P10-O12-H19 108°; hydrogen bond O13-H···O1 1.90 Å,0.02
3,O1-C2-C3-C4 102°; C2-C3-C4-C5 94°; O1-C2-O9-P10 10°; C2-O9-P10-O11 79°; O9-P10-O12-H19 56°; hydrogen bond O12-H···O1 2.02 Å,0.05
4,O1-C2-C3-C4 103°; C2-C3-C4-C5 -99°; O1-C2-O9-P10 5°; C2-O9-P10-O11 -165°; O9-P10-O12-H19 41°; hydrogen bond O12-H···O1 1.88 Å,0.09
5,O1-C2-C3-C4 119°; C2-C3-C4-C5 104°; O1-C2-O9-P10 9°; C2-O9-P10-O11 79°; O9-P10-O12-H19 59°; hydrogen bond O12-H···O1 2.05 Å,1.09